Conformers, computed (gas phase, atoms numbered as in the SMILES, hydrogens last, ±0.4 kJ/mol)

**COc1ccc(S/C=N/[C@@H]2CCO[C@H]3CCCS[C@@H]3C2)s1**

| conformer | shape | ΔE (kJ/mol) |
| --- | --- | --- |
| 1 | C1-O2-C3-C4 -1°; C5-C6-S7-C8 98°; C6-S7-C8-N9 179°; C8-N9-C10-C11 -116°; O13 on C14 equatorial; C20 on C19 equatorial | 0.0 |
| 2 | C1-O2-C3-C4 -1°; C5-C6-S7-C8 98°; C6-S7-C8-N9 176°; C8-N9-C10-C11 -119°; O13 on C14 equatorial; C20 on C19 equatorial | 0.1 |
| 3 | C1-O2-C3-C4 -180°; C5-C6-S7-C8 100°; C6-S7-C8-N9 179°; C8-N9-C10-C11 -115°; O13 on C14 equatorial; C20 on C19 equatorial | 1.8 |
| 4 | C1-O2-C3-C4 0°; C5-C6-S7-C8 93°; C6-S7-C8-N9 177°; C8-N9-C10-C11 65°; O13 on C14 equatorial; C20 on C19 equatorial | 9.7 |
| 5 | C1-O2-C3-C4 1°; C5-C6-S7-C8 99°; C6-S7-C8-N9 176°; C8-N9-C10-C11 -125° | 16.7 |

**COc1ccc(S/C=N\[C@@H]2CCO[C@@H]3CCCS[C@H]3C2)s1**

| conformer | shape | ΔE (kJ/mol) |
| --- | --- | --- |
| 1 | C1-O2-C3-C4 -177°; C5-C6-S7-C8 95°; C6-S7-C8-N9 -177°; C8-N9-C10-C11 -79°; O13 on C14 equatorial; C20 on C19 equatorial | 0.0 |
| 2 | C1-O2-C3-C4 -2°; C5-C6-S7-C8 96°; C6-S7-C8-N9 -179°; C8-N9-C10-C11 -91°; O13 on C14 equatorial; C20 on C19 equatorial | 3.9 |
| 3 | C1-O2-C3-C4 0°; C5-C6-S7-C8 -96°; C6-S7-C8-N9 179°; C8-N9-C10-C11 -109°; O13 on C14 equatorial; C20 on C19 equatorial | 6.8 |
| 4 | C1-O2-C3-C4 179°; C5-C6-S7-C8 96°; C6-S7-C8-N9 177°; C8-N9-C10-C11 -144° | 11.0 |
| 5 | C1-O2-C3-C4 0°; C5-C6-S7-C8 -93°; C6-S7-C8-N9 173°; C8-N9-C10-C11 58°; O13 on C14 equatorial; C20 on C19 equatorial | 18.5 |